## Computed electron affinities of radicals (gas phase, 298.15 K, machine-learned potential, ±0.6 kcal/mol)

radical,anion,electron affinity (kcal/mol)
[CH2]C(=O)Oc1ccnc(C(C)C)c1,[CH2-]C(=O)Oc1ccnc(C(C)C)c1,56.7
[CH2]C(=O)Oc1cc([N+](=O)[O-])ccn1,[CH2-]C(=O)Oc1cc([N+](=O)[O-])ccn1,61.8
[CH2]C(=O)Oc1ccnc(Br)c1,[CH2-]C(=O)Oc1ccnc(Br)c1,62.3
[CH2]C(=O)Oc1ccnc(C(=O)O)c1,[CH2-]C(=O)Oc1ccnc(C(=O)O)c1,65.5
CC(=O)Oc1ccnc(C([O])=O)c1,CC(=O)Oc1ccnc(C(=O)[O-])c1,85.0